Bond lengths and angles (calculated, isolated molecules, atoms numbered as in the SMILES, hydrogens last):

**Cn1nc2nncc(C[C@@H]3CC[C@H]4CCCCC[C@H]4C3)c2n1**

bond: length (Å)
- C1-N2: 1.449
- N2:N3: 1.314
- N3:C4: 1.355
- C4:N5: 1.349
- N5:N6: 1.304
- N6:C7: 1.369
- C7:C8: 1.379
- C8-C9: 1.496
- C9-C10: 1.531
- C10-C11: 1.525
- C11-C12: 1.526
- C12-C13: 1.527
- C13-C14: 1.530
- C14-C15: 1.523
- C15-C16: 1.523
- C16-C17: 1.525
- C17-C18: 1.528
- C18-C19: 1.552
- C19-C20: 1.535
- C8:C21: 1.405
- C21:N22: 1.352
- N22:N2: 1.325
- C21:C4: 1.406
- C20-C10: 1.529
- C19-C13: 1.537

angle: value (degrees)
- C1-N2-N3: 121.0
- C1-N2-N22: 120.3
- N3-N2-N22: 118.7
- N2-N3-C4: 102.1
- N3-C4-N5: 125.5
- N3-C4-C21: 108.7
- N5-C4-C21: 125.8
- C4-N5-N6: 115.6
- N5-N6-C7: 121.2
- N6-C7-C8: 126.8
- C7-C8-C9: 123.8
- C7-C8-C21: 112.1
- C9-C8-C21: 124.1
- C8-C9-C10: 113.3

**c1cc2c([nH]1)NCNC2**

bond: length (Å)
- C1:C2: 1.373
- C2:C3: 1.426
- C3:C4: 1.368
- C4:N5: 1.366
- C4-N6: 1.408
- N6-C7: 1.457
- C7-N8: 1.460
- N8-C9: 1.468
- N5:C1: 1.376
- C9-C3: 1.495

angle: value (degrees)
- C2-C1-N5: 108.1
- C1-C2-C3: 107.3
- C2-C3-C4: 106.8
- C2-C3-C9: 132.4
- C4-C3-C9: 120.7
- C3-C4-N5: 108.9
- C3-C4-N6: 126.9
- N5-C4-N6: 124.1
- C4-N5-C1: 108.9
- C4-N6-C7: 107.4
- N6-C7-N8: 111.3
- C7-N8-C9: 111.6
- N8-C9-C3: 107.6

**N#CCCC(N)=O**

bond: length (Å)
- N1#C2: 1.156
- C2-C3: 1.462
- C3-C4: 1.524
- C4-C5: 1.517
- C5-N6: 1.357
- C5=O7: 1.215

angle: value (degrees)
- N1-C2-C3: 178.3
- C2-C3-C4: 111.0
- C3-C4-C5: 110.5
- C4-C5-N6: 114.8
- C4-C5-O7: 122.5
- N6-C5-O7: 122.7

**C=C[C@@H]1O[C@H]2CC[C@@H](C(=O)OC)[C@@]2(OC2(N)CC2)C[C@H]1Cl**

bond: length (Å)
- C1=C2: 1.331
- C2-C3: 1.497
- C3-O4: 1.418
- O4-C5: 1.417
- C5-C6: 1.536
- C6-C7: 1.545
- C7-C8: 1.532
- C8-C9: 1.504
- C9=O10: 1.206
- C9-O11: 1.341
- O11-C12: 1.433
- C8-C13: 1.546
- C13-O14: 1.424
- O14-C15: 1.412
- C15-N16: 1.423
- C15-C17: 1.501
- C17-C18: 1.517
- C13-C19: 1.527
- C19-C20: 1.515
- C20-Cl21: 1.791
- C20-C3: 1.530
- C13-C5: 1.536
- C18-C15: 1.487

angle: value (degrees)
- C1-C2-C3: 124.6
- C2-C3-O4: 108.1
- C2-C3-C20: 112.7
- O4-C3-C20: 109.3
- C3-O4-C5: 116.3
- O4-C5-C6: 115.2
- O4-C5-C13: 114.5
- C6-C5-C13: 104.8
- C5-C6-C7: 105.9
- C6-C7-C8: 105.3
- C7-C8-C9: 114.3
- C7-C8-C13: 104.2
- C9-C8-C13: 112.5
- C8-C9-O10: 125.1

**N#CC/C=C/C=C/C1CCC1**

bond: length (Å)
- N1#C2: 1.156
- C2-C3: 1.462
- C3-C4: 1.504
- C4=C5: 1.338
- C5-C6: 1.451
- C6=C7: 1.341
- C7-C8: 1.482
- C8-C9: 1.551
- C9-C10: 1.543
- C10-C11: 1.543
- C11-C8: 1.552

angle: value (degrees)
- N1-C2-C3: 178.8
- C2-C3-C4: 113.2
- C3-C4-C5: 125.2
- C4-C5-C6: 123.6
- C5-C6-C7: 123.2
- C6-C7-C8: 125.1
- C7-C8-C9: 118.8
- C7-C8-C11: 118.6
- C9-C8-C11: 87.3
- C8-C9-C10: 88.5
- C9-C10-C11: 87.9
- C10-C11-C8: 88.5

**N#CC/C=C\C=C/C1CCC1**

bond: length (Å)
- N1#C2: 1.156
- C2-C3: 1.466
- C3-C4: 1.504
- C4=C5: 1.341
- C5-C6: 1.453
- C6=C7: 1.345
- C7-C8: 1.484
- C8-C9: 1.552
- C9-C10: 1.543
- C10-C11: 1.543
- C11-C8: 1.552

angle: value (degrees)
- N1-C2-C3: 179.1
- C2-C3-C4: 111.3
- C3-C4-C5: 125.8
- C4-C5-C6: 126.4
- C5-C6-C7: 125.4
- C6-C7-C8: 128.0
- C7-C8-C9: 117.8
- C7-C8-C11: 118.2
- C9-C8-C11: 87.3
- C8-C9-C10: 88.5
- C9-C10-C11: 87.9
- C10-C11-C8: 88.5